## Vibrations (computed, gas phase, harmonic)

### CC(=O)[C@@H]1CC[C@H]2CCC[C@@H](C(=O)O)N[C@@H]2C1, C13H21NO3

Frequencies (harmonic, cm-1): 38, 43, 54, 63, 106, 116, 150, 169, 205, 222, 250, 275, 311, 328, 332, 336, 353, 389, 448, 477, 490, 510, 544, 578, 579, 594, 610, 660, 733, 757, 784, 808, 820, 865, 876, 912, 926, 940, 969, 977, 1004, 1018, 1026, 1041, 1057, 1074, 1105, 1115, 1128, 1144, 1157, 1159, 1178, 1206, 1221, 1252, 1265, 1271, 1280, 1280, 1301, 1311, 1322, 1326, 1338, 1355, 1363, 1376, 1379, 1383, 1390, 1392, 1400, 1403, 1408, 1412, 1472, 1484, 1484, 1488, 1491, 1494, 1505, 1507, 1528, 1763, 1807, 2967, 3000, 3006, 3014, 3017, 3021, 3024, 3038, 3039, 3044, 3048, 3057, 3068, 3070, 3084, 3088, 3103, 3114, 3162, 3529, 3764
Zero-point energy: 9.095 eV
Entropy at 298.15 K (vibrations below 60 cm^-1 counted as 60): 538.2 J/(mol K)
Rotational constants (GHz): 0.740, 0.288, 0.229

### NCC(=O)NO, C2H6N2O2

Frequencies (harmonic, cm-1): 113, 206, 227, 236, 342, 468, 496, 543, 616, 658, 866, 959, 976, 1090, 1108, 1184, 1254, 1328, 1400, 1455, 1492, 1575, 1667, 1728, 3043, 3105, 3528, 3580, 3615, 3636
Zero-point energy: 2.634 eV
Entropy at 298.15 K (vibrations below 60 cm^-1 counted as 60): 333.7 J/(mol K)
Rotational constants (GHz): 6.447, 2.685, 1.939